# Bond dissociation enthalpies of [O-][N+]#Cc1ccccc1 (calculated, gas phase, 298.15 K, ±2 kJ/mol)

{"bond": "C-C", "radicals_formed": "[C]#[N+][O-] + phenyl radical, [c]1ccccc1", "bond_dissociation_enthalpy_kj_per_mol": 464}
{"bond": "C-H", "radicals_formed": "[O-][N+]#Cc1c[c]ccc1 + hydrogen atom, [H]", "bond_dissociation_enthalpy_kj_per_mol": 474}
{"bond": "C-H", "radicals_formed": "[O-][N+]#Cc1cc[c]cc1 + hydrogen atom, [H]", "bond_dissociation_enthalpy_kj_per_mol": 474}
{"bond": "C-H", "radicals_formed": "[O-][N+]#Cc1[c]cccc1 + hydrogen atom, [H]", "bond_dissociation_enthalpy_kj_per_mol": 478}